Vibrations (computed, gas phase, harmonic):

**C=CC/C=C\OCC(=C)C(C)(C)C, C12H20O**

Harmonic vibrations (cm^-1): 21, 36, 41, 55, 101, 124, 186, 209, 224, 250, 261, 281, 318, 324, 336, 368, 387, 394, 427, 463, 526, 544, 557, 625, 682, 746, 753, 757, 870, 893, 930, 936, 939, 945, 949, 955, 960, 961, 968, 1024, 1034, 1050, 1055, 1079, 1117, 1147, 1203, 1233, 1245, 1252, 1283, 1318, 1324, 1338, 1350, 1398, 1400, 1407, 1426, 1435, 1450, 1450, 1481, 1487, 1491, 1497, 1502, 1512, 1516, 1530, 1689, 1692, 1726, 3016, 3028, 3028, 3030, 3035, 3074, 3093, 3104, 3105, 3109, 3111, 3114, 3116, 3142, 3151, 3153, 3165, 3194, 3239, 3253
Zero-point energy: 769.8 kJ/mol
Entropy at 298.15 K (vibrations below 60 cm^-1 counted as 60): 513.9 J/(mol K)
Rotational constants (GHz): 1.573, 0.363, 0.332

**C=CC/C=C/OCC(=C)C(C)=O, C10H14O2**

Harmonic vibrations (cm^-1): 30, 47, 65, 72, 89, 123, 151, 182, 216, 234, 299, 320, 344, 364, 409, 443, 499, 581, 591, 613, 728, 733, 794, 809, 901, 928, 938, 943, 965, 971, 991, 1024, 1032, 1040, 1063, 1066, 1139, 1154, 1231, 1261, 1264, 1313, 1320, 1332, 1346, 1381, 1398, 1435, 1449, 1459, 1482, 1488, 1489, 1503, 1686, 1696, 1710, 1731, 3017, 3022, 3052, 3053, 3059, 3125, 3141, 3150, 3166, 3169, 3191, 3209, 3236, 3263
Zero-point energy: 572.5 kJ/mol
Entropy at 298.15 K (vibrations below 60 cm^-1 counted as 60): 489.7 J/(mol K)
Rotational constants (GHz): 2.940, 0.307, 0.283

**C=CC/C=C/OCC(=C)C(F)(F)F, C9H11F3O**

Harmonic vibrations (cm^-1): 23, 38, 44, 72, 115, 135, 181, 213, 231, 274, 319, 336, 365, 400, 427, 484, 546, 568, 584, 596, 646, 688, 763, 811, 821, 911, 923, 937, 943, 966, 969, 1011, 1022, 1047, 1068, 1141, 1147, 1169, 1196, 1216, 1253, 1304, 1324, 1326, 1359, 1364, 1387, 1427, 1450, 1452, 1478, 1504, 1690, 1713, 1724, 3018, 3038, 3052, 3105, 3144, 3155, 3173, 3181, 3196, 3240, 3270
Zero-point energy: 488.5 kJ/mol
Entropy at 298.15 K (vibrations below 60 cm^-1 counted as 60): 484.2 J/(mol K)
Rotational constants (GHz): 1.194, 0.451, 0.389

**C=CC/C=C\OCC(=C)C(F)(F)F, C9H11F3O**

Harmonic vibrations (cm^-1): 19, 32, 39, 49, 83, 105, 159, 216, 239, 246, 315, 341, 405, 418, 424, 479, 511, 583, 595, 642, 652, 706, 750, 770, 810, 923, 931, 933, 941, 946, 968, 983, 1019, 1042, 1069, 1131, 1163, 1169, 1190, 1218, 1242, 1280, 1311, 1328, 1333, 1362, 1415, 1437, 1457, 1458, 1487, 1505, 1690, 1717, 1724, 3023, 3038, 3105, 3105, 3139, 3149, 3158, 3169, 3196, 3234, 3268
Zero-point energy: 487.7 kJ/mol
Entropy at 298.15 K (vibrations below 60 cm^-1 counted as 60): 491.5 J/(mol K)
Rotational constants (GHz): 1.564, 0.358, 0.324

**C=CC/C=C/OCC(=C)CCO, C10H16O2**

Harmonic vibrations (cm^-1): 25, 39, 70, 87, 108, 116, 140, 173, 202, 270, 283, 333, 341, 397, 432, 458, 486, 547, 570, 621, 669, 726, 814, 820, 885, 910, 930, 940, 942, 961, 976, 990, 1008, 1023, 1029, 1057, 1086, 1109, 1140, 1189, 1210, 1245, 1249, 1261, 1310, 1326, 1328, 1359, 1368, 1386, 1409, 1411, 1436, 1450, 1457, 1478, 1478, 1512, 1520, 1691, 1706, 1712, 3008, 3012, 3016, 3021, 3050, 3068, 3088, 3102, 3145, 3145, 3156, 3188, 3192, 3236, 3241, 3800
Zero-point energy: 638.0 kJ/mol
Entropy at 298.15 K (vibrations below 60 cm^-1 counted as 60): 488.3 J/(mol K)
Rotational constants (GHz): 1.631, 0.391, 0.369

**C=CC/C=C\OCC(=C)S, C8H12OS**

Harmonic vibrations (cm^-1): 21, 44, 53, 88, 93, 178, 231, 240, 261, 344, 363, 391, 427, 505, 564, 655, 661, 663, 722, 768, 900, 908, 927, 935, 940, 944, 957, 975, 1025, 1040, 1074, 1130, 1154, 1230, 1252, 1279, 1306, 1315, 1326, 1382, 1428, 1447, 1457, 1486, 1494, 1668, 1690, 1722, 2701, 3030, 3040, 3088, 3114, 3140, 3148, 3150, 3154, 3192, 3235, 3244
Zero-point energy: 471.9 kJ/mol
Entropy at 298.15 K (vibrations below 60 cm^-1 counted as 60): 454.6 J/(mol K)
Rotational constants (GHz): 1.723, 0.628, 0.520